## Computed vibrations (gas phase, harmonic)

### N#CN1C[C@](N)(C#N)[C@@H]1Cc1ncc(OC(=O)C2CCCCC2)o1, C16H19N5O3

Vibrational wavenumbers, cm⁻¹: 9, 14, 33, 40, 45, 57, 66, 81, 110, 125, 140, 167, 180, 189, 199, 232, 240, 269, 281, 289, 303, 325, 362, 376, 398, 425, 439, 444, 492, 504, 514, 531, 566, 615, 637, 660, 683, 690, 712, 728, 770, 786, 802, 823, 833, 853, 861, 865, 909, 910, 940, 945, 953, 988, 996, 1018, 1032, 1050, 1055, 1058, 1072, 1082, 1095, 1126, 1132, 1141, 1151, 1155, 1184, 1184, 1219, 1220, 1241, 1257, 1273, 1279, 1291, 1296, 1304, 1319, 1332, 1334, 1349, 1369, 1372, 1379, 1386, 1389, 1392, 1417, 1436, 1475, 1489, 1492, 1494, 1499, 1512, 1516, 1627, 1641, 1662, 1824, 2271, 2296, 3019, 3020, 3025, 3028, 3038, 3046, 3046, 3067, 3081, 3081, 3085, 3093, 3094, 3098, 3111, 3143, 3331, 3497, 3588
Zero-point energy: 217.4 kcal/mol
Entropy at 298.15 K (vibrations below 60 cm^-1 counted as 60): 660.4 J/(mol K)
Rotational constants (GHz): 0.701, 0.085, 0.083

### N#CN1C[C@](OC(F)(F)F)(C(=O)O)CC[C@H]2CC[C@@H](CN)[C@H]21, C13H18F3N3O3

Vibrational wavenumbers, cm⁻¹: 37, 44, 60, 63, 73, 79, 94, 108, 142, 151, 163, 172, 196, 210, 236, 246, 256, 278, 308, 357, 378, 392, 410, 418, 447, 465, 496, 511, 519, 567, 582, 587, 613, 626, 632, 658, 701, 706, 752, 770, 791, 834, 841, 859, 884, 890, 909, 934, 968, 978, 999, 1015, 1027, 1057, 1064, 1082, 1087, 1104, 1129, 1159, 1179, 1183, 1184, 1207, 1210, 1221, 1234, 1247, 1249, 1269, 1279, 1291, 1303, 1306, 1320, 1338, 1348, 1359, 1365, 1372, 1375, 1392, 1398, 1405, 1423, 1434, 1448, 1485, 1493, 1496, 1507, 1514, 1521, 1660, 1812, 2268, 3007, 3022, 3035, 3044, 3052, 3057, 3066, 3079, 3084, 3089, 3094, 3098, 3106, 3117, 3142, 3503, 3586, 3768
Zero-point energy: 201.8 kcal/mol
Entropy at 298.15 K (vibrations below 60 cm^-1 counted as 60): 620.7 J/(mol K)
Rotational constants (GHz): 0.482, 0.205, 0.195

### N#CN1CC[C@H](/C=N/O)C1, C6H9N3O

Vibrational wavenumbers, cm⁻¹: 28, 74, 145, 172, 186, 239, 270, 376, 421, 438, 520, 538, 577, 596, 737, 825, 872, 900, 940, 952, 980, 1014, 1025, 1088, 1122, 1171, 1194, 1207, 1238, 1276, 1291, 1303, 1337, 1376, 1384, 1400, 1448, 1494, 1519, 1532, 1704, 2275, 3040, 3059, 3065, 3080, 3112, 3113, 3126, 3132, 3837
Zero-point energy: 96.9 kcal/mol
Entropy at 298.15 K (vibrations below 60 cm^-1 counted as 60): 403.4 J/(mol K)
Rotational constants (GHz): 1.778, 1.096, 0.814

### N#CN1CC[C@H](/C=N\O)C1, C6H9N3O

Vibrational wavenumbers, cm⁻¹: 43, 61, 121, 160, 170, 204, 292, 352, 431, 519, 535, 557, 588, 698, 716, 816, 864, 884, 912, 934, 962, 988, 1029, 1092, 1146, 1181, 1185, 1212, 1244, 1277, 1289, 1318, 1332, 1348, 1374, 1392, 1403, 1502, 1528, 1540, 1706, 2275, 3029, 3060, 3070, 3104, 3105, 3108, 3147, 3174, 3843
Zero-point energy: 96.9 kcal/mol
Entropy at 298.15 K (vibrations below 60 cm^-1 counted as 60): 406.5 J/(mol K)
Rotational constants (GHz): 3.939, 0.699, 0.664